Electron affinities of radicals (computed, isolated molecules, 298.15 K, from a machine-learned potential, ±0.02 eV):

| radical | anion | electron affinity (eV) |
| --- | --- | --- |
| CC(C)c1ccc([S])[nH]1 | CC(C)c1ccc([S-])[nH]1 | 1.832 |
| CC(C)C1=CC=C(S)[N]1 | CC(C)c1ccc(S)[n-]1 | 2.126 |
| [O]NC(=O)Cc1ccc(C(F)(F)F)cc1 | O=C(Cc1ccc(C(F)(F)F)cc1)N[O-] | 2.129 |
| O=C([CH]c1ccc(C(F)(F)F)cc1)NO | O=C([CH-]c1ccc(C(F)(F)F)cc1)NO | 2.764 |
| O=C(Cc1ccc(C(F)(F)F)cc1)[N]O | O=C(Cc1ccc(C(F)(F)F)cc1)[N-]O | 2.834 |
| [CH2]C(=O)c1cc([N+](=O)[O-])no1 | [CH2-]C(=O)c1cc([N+](=O)[O-])no1 | 2.916 |